Bond lengths and angles (computed, isolated molecules, atoms numbered as in the SMILES, hydrogens last):

COC(=O)[C@H]1COC(=O)[C@@H]1C1CC1:

{"bond": "C1-O2", "length_angstrom": 1.434}
{"bond": "O2-C3", "length_angstrom": 1.337}
{"bond": "C3=O4", "length_angstrom": 1.205}
{"bond": "C3-C5", "length_angstrom": 1.505}
{"bond": "C5-C6", "length_angstrom": 1.529}
{"bond": "C6-O7", "length_angstrom": 1.434}
{"bond": "O7-C8", "length_angstrom": 1.359}
{"bond": "C8=O9", "length_angstrom": 1.194}
{"bond": "C8-C10", "length_angstrom": 1.521}
{"bond": "C10-C11", "length_angstrom": 1.497}
{"bond": "C11-C12", "length_angstrom": 1.497}
{"bond": "C12-C13", "length_angstrom": 1.504}
{"bond": "C10-C5", "length_angstrom": 1.527}
{"bond": "C13-C11", "length_angstrom": 1.506}
{"bond": "C1-H14", "length_angstrom": 1.083}
{"bond": "C1-H15", "length_angstrom": 1.086}
{"bond": "C1-H16", "length_angstrom": 1.087}
{"bond": "C5-H17", "length_angstrom": 1.089}
{"bond": "C6-H18", "length_angstrom": 1.090}
{"bond": "C6-H19", "length_angstrom": 1.086}
{"bond": "C10-H20", "length_angstrom": 1.096}
{"bond": "C11-H21", "length_angstrom": 1.082}
{"bond": "C12-H22", "length_angstrom": 1.079}
{"bond": "C12-H23", "length_angstrom": 1.078}
{"bond": "C13-H24", "length_angstrom": 1.081}
{"bond": "C13-H25", "length_angstrom": 1.079}

{"angle": "C1-O2-C3", "value_degrees": 114.5}
{"angle": "O2-C3-O4", "value_degrees": 124.0}
{"angle": "O2-C3-C5", "value_degrees": 111.9}
{"angle": "O4-C3-C5", "value_degrees": 124.2}
{"angle": "C3-C5-C6", "value_degrees": 112.8}
{"angle": "C3-C5-C10", "value_degrees": 112.3}
{"angle": "C6-C5-C10", "value_degrees": 101.1}
{"angle": "C5-C6-O7", "value_degrees": 105.2}
{"angle": "C6-O7-C8", "value_degrees": 110.2}
{"angle": "O7-C8-O9", "value_degrees": 122.5}
{"angle": "O7-C8-C10", "value_degrees": 109.3}
{"angle": "O9-C8-C10", "value_degrees": 128.3}
{"angle": "C8-C10-C11", "value_degrees": 114.3}
{"angle": "C8-C10-C5", "value_degrees": 102.2}

FC(F)[C@H](c1nc(Cl)nnc1Br)C(F)(F)F:

{"bond": "F1-C2", "length_angstrom": 1.350}
{"bond": "C2-F3", "length_angstrom": 1.355}
{"bond": "C2-C4", "length_angstrom": 1.524}
{"bond": "C4-C5", "length_angstrom": 1.506}
{"bond": "C5:N6", "length_angstrom": 1.321}
{"bond": "N6:C7", "length_angstrom": 1.331}
{"bond": "C7-Cl8", "length_angstrom": 1.709}
{"bond": "C7:N9", "length_angstrom": 1.325}
{"bond": "N9:N10", "length_angstrom": 1.333}
{"bond": "N10:C11", "length_angstrom": 1.318}
{"bond": "C11-Br12", "length_angstrom": 1.874}
{"bond": "C4-C13", "length_angstrom": 1.526}
{"bond": "C13-F14", "length_angstrom": 1.334}
{"bond": "C13-F15", "length_angstrom": 1.336}
{"bond": "C13-F16", "length_angstrom": 1.327}
{"bond": "C11:C5", "length_angstrom": 1.406}
{"bond": "C2-H17", "length_angstrom": 1.086}
{"bond": "C4-H18", "length_angstrom": 1.089}

{"angle": "F1-C2-F3", "value_degrees": 107.6}
{"angle": "F1-C2-C4", "value_degrees": 109.5}
{"angle": "F3-C2-C4", "value_degrees": 107.7}
{"angle": "C2-C4-C5", "value_degrees": 110.0}
{"angle": "C2-C4-C13", "value_degrees": 111.8}
{"angle": "C5-C4-C13", "value_degrees": 110.1}
{"angle": "C4-C5-N6", "value_degrees": 117.2}
{"angle": "C4-C5-C11", "value_degrees": 124.1}
{"angle": "N6-C5-C11", "value_degrees": 118.7}
{"angle": "C5-N6-C7", "value_degrees": 115.8}
{"angle": "N6-C7-Cl8", "value_degrees": 116.8}
{"angle": "N6-C7-N9", "value_degrees": 127.3}
{"angle": "Cl8-C7-N9", "value_degrees": 116.0}
{"angle": "C7-N9-N10", "value_degrees": 117.0}